# Acidities (calculated, gas phase, 298.15 K, machine-learned potential, ±2 kJ/mol)

## NCC(=O)OCOc1ccccc1

ion formed: atom, deprotonation enthalpy (kJ/mol)
N[CH-]C(=O)OCOc1ccccc1: C, 1516.6
[NH-]CC(=O)OCOc1ccccc1: N, 1608.5

## O=[N+]([O-])c1c[nH]nn1

O=[N+]([O-])c1c[n-]nn1: N, 1338.8

## CC(=O)Nn1cccc1

CC(=O)[N-]n1cccc1: N, 1428.9
[CH2-]C(=O)Nn1cccc1: C, 1525.3

## CC(=O)NCNC(=O)C(CC1CC1)C(F)(F)F

CC(=O)NC[N-]C(=O)C(CC1CC1)C(F)(F)F: N, 1428.7
CC(=O)[N-]CNC(=O)C(CC1CC1)C(F)(F)F: N, 1438.2
CC(=O)NCNC(=O)[C-](CC1CC1)C(F)(F)F: C, 1464.2
[CH2-]C(=O)NCNC(=O)C(CC1CC1)C(F)(F)F: C, 1501.0

## CSC1CCN(N)C(=O)C1

CSC1[CH-]C(=O)N(N)CC1: C, 1527.5
CSC1CCN([NH-])C(=O)C1: N, 1562.1

## CCCNC(=O)CC(=O)O

CCCNC(=O)CC(=O)[O-]: O, 1383.6
CCC[N-]C(=O)CC(=O)O: N, 1410.8
CCCNC(=O)[CH-]C(=O)O: C, 1427.2

## CN(C)c1nc(C=O)c[nH]1

CN(C)c1nc(C=O)c[n-]1: N, 1396.1

## CC(C)c1ccc(CO)cc1C(C)(C)C

CC(C)c1ccc(C[O-])cc1C(C)(C)C: O, 1547.9

## COCC(C#N)SC

COC[C-](C#N)SC: C, 1471.9

## CC(=O)Oc1cscc1S

CC(=O)Oc1cscc1[S-]: S, 1395.0
[CH2-]C(=O)Oc1cscc1S: C, 1494.9